## Isomers of C10H9N3, calculated (isolated molecules, 298.15 K, ±0.01 eV)

| isomer | enthalpy above the lowest of these (eV) |
| --- | --- |
| C(=C\c1nc[nH]n1)/c1ccccc1 | 0.000 |
| C(=C/c1nc[nH]n1)/c1ccccc1 | 0.233 |